Calculated positions (bohr), a relaxed molecule. Atoms in the order of the SMILES, hydrogens last

# CN(C)/C=C\[C@H](C=O)CO

Angles: C1–N2–C3 111°, C1–N2–C4 112°, C3–N2–C4 111°, N2–C4–C5 121°, C4–C5–C6 124°, C5–C6–C7 113°, C5–C6–C9 112°, C7–C6–C9 111°, C6–C7–O8 123°, C6–C9–O10 112°

{"atoms": ["C", "N", "C", "C", "C", "C", "C", "O", "C", "O", "H", "H", "H", "H", "H", "H", "H", "H", "H", "H", "H", "H", "H"],
 "positions": [[-0.054, -3.213, -2.407], [-1.658, -1.405, -1.079], [-4.26, -1.591, -1.95], [-1.505, -1.709, 1.586], [-0.241, -0.073, 3.026], [1.145, 2.184, 2.009], [-0.052, 3.239, -0.366], [1.156, 4.002, -2.156], [3.955, 1.635, 1.606], [5.356, 3.838, 1.094], [-0.108, -2.795, -4.421], [-0.681, -5.173, -2.119], [1.88, -3.036, -1.747], [-5.409, -0.172, -1.007], [-5.079, -3.463, -1.575], [-4.32, -1.249, -3.979], [-2.46, -3.334, 2.422], [-0.141, -0.42, 5.038], [1.013, 3.713, 3.404], [-2.119, 3.477, -0.299], [4.745, 0.803, 3.316], [4.145, 0.253, 0.079], [4.69, 4.488, -0.471]]}